## Geometry, computed (gas phase, Å, at the energy minimum)

17
C7H7FO2
C 2.5777 0.6181 0.6133
C -2.1057 1.1728 -1.3569
H -1.8905 1.9986 -0.6796
H -1.3491 1.1959 -2.1402
C 0.9771 -1.3751 1.0843
H -1.0056 -2.4393 0.9315
H 3.2485 0.1982 1.3596
C -2.0417 -0.1327 -0.6154
F 3.2178 0.5640 -0.6186
H 1.6233 -2.0332 1.6376
C -0.3808 -1.5905 0.7206
O 0.2670 0.4034 -0.0634
O -2.9844 -0.8935 -0.5284
C 1.3204 -0.1556 0.5843
H 2.3865 1.6668 0.8336
C -0.7644 -0.4849 0.0226
H -3.0960 1.2872 -1.7849

Structure: CC(=O)c1ccc(CF)o1

14
C6H5ClO2
H 1.7434 1.7947 -0.3719
H -0.1699 -2.5106 0.4962
H -0.8320 -1.5877 1.8310
H -0.2636 2.7387 -2.0144
C -1.2711 0.9558 -1.2875
C -0.2585 1.8549 -1.4039
C 0.3097 0.2149 0.0041
O 2.0412 -0.5174 1.3635
C 0.7751 1.3653 -0.5561
O -0.9617 -0.0468 -0.4454
C 0.9171 -0.7264 0.9525
C 0.0982 -1.9157 1.3686
Cl -2.8026 0.8929 -2.0040
H 0.6748 -2.5125 2.0672

Structure: CC(=O)c1ccc(Cl)o1

16
C6H7NO2
O 0.3575 0.2645 0.4957
H -1.6267 2.1731 0.3234
H 1.2292 -2.8877 0.4723
O -2.1005 0.2589 -2.0660
N 1.9281 -0.4681 2.0085
C -1.3719 0.6685 -1.1799
H -0.3799 2.5413 -0.8542
H -2.0950 2.6575 -1.3273
C -0.4570 -0.2422 -0.5032
C 1.0929 -0.7622 0.9529
C -1.3720 2.1075 -0.7339
H 2.7075 -1.0983 2.0920
C -0.2140 -1.5735 -0.6476
C 0.7926 -1.9217 0.2949
H 2.2197 0.4960 2.0274
H -0.7104 -2.2136 -1.3550

Structure: CC(=O)c1ccc(N)o1

18
C7H5F3O3
F -0.1001 -3.4436 2.6644
H -2.6504 1.1486 -1.3565
O -0.2113 -1.7230 1.3822
H -2.3122 2.2207 -0.0112
F 1.1882 -3.3988 0.9424
H 2.4730 -1.0921 0.2655
O -0.5912 0.0535 0.0986
C 1.5704 -0.5496 0.0579
F 1.5981 -2.1240 2.6173
H -2.5804 2.9093 -1.6342
C 1.3957 0.5896 -0.7840
C 0.0796 0.9256 -0.7346
H 2.1438 1.1044 -1.3595
C -0.6850 1.9962 -1.3812
C 0.3285 -0.8019 0.5444
O -0.1153 2.7699 -2.1251
C 0.6241 -2.6640 1.8938
C -2.1556 2.0791 -1.0802

Structure: CC(=O)c1ccc(OC(F)(F)F)o1

17
C6H8O2Si
H -3.2345 1.4826 0.2218
C -0.7358 -1.2984 1.3049
C 0.6799 -1.2115 1.2132
H -3.2570 -0.2301 -1.4597
O -0.2272 0.2321 -0.2353
H 3.1252 1.6067 -1.6188
Si -2.9994 0.0511 -0.0366
C 2.1209 1.3157 -1.3299
H 1.4241 -1.7596 1.7625
H -3.8762 -0.7728 0.8127
H 1.5696 2.1780 -0.9564
C -1.2553 -0.4047 0.4080
H 1.5744 0.9368 -2.1930
H -1.3096 -1.9392 1.9518
O 3.2587 -0.1738 0.1575
C 2.2048 0.2557 -0.2673
C 0.9373 -0.2684 0.2644

Structure: CC(=O)c1ccc([SiH3])o1

14
C6H6O2
H -0.4266 3.2689 -0.2072
C 0.3879 -2.3189 0.0046
H -1.5499 2.0114 0.3740
O 0.6527 1.6060 -1.7588
C 0.1511 1.2879 -0.6988
C -0.5038 2.2772 0.2253
C 0.6639 -1.2362 -0.8780
H -0.0261 2.2520 1.2040
C 0.1678 -0.1187 -0.2774
H 1.1596 -1.2585 -1.8315
O -0.3997 -0.4409 0.9234
C -0.2545 -1.7775 1.0730
H 0.6314 -3.3571 -0.1313
H -0.6537 -2.1954 1.9787

Structure: CC(=O)c1ccco1 (2-acetylfuran)